Conformers, computed (isolated molecules, atoms numbered as in the SMILES, hydrogens last, ±0.004 eV)

CC(=O)OCC(=O)/C=C\CN:

| conformer | shape | energy above the lowest (eV) |
| --- | --- | --- |
| 1 | C1-C2-O4-C5 -172°; C2-O4-C5-C6 72°; O4-C5-C6-O7 2°; C5-C6-C8-C9 163°; C8-C9-C10-N11 -159° | 0.000 |
| 2 | C1-C2-O4-C5 172°; C2-O4-C5-C6 -73°; O4-C5-C6-O7 -2°; C5-C6-C8-C9 158°; C8-C9-C10-N11 87° | 0.017 |
| 3 | C1-C2-O4-C5 180°; C2-O4-C5-C6 67°; O4-C5-C6-O7 -158°; C5-C6-C8-C9 -145°; C8-C9-C10-N11 132° | 0.034 |
| 4 | C1-C2-O4-C5 179°; C2-O4-C5-C6 -69°; O4-C5-C6-O7 160°; C5-C6-C8-C9 150°; C8-C9-C10-N11 92° | 0.036 |

CC(=O)OC/C=C/C(=O)CC#N:

| conformer | shape | energy above the lowest (eV) |
| --- | --- | --- |
| 1 | C1-C2-O4-C5 -178°; C2-O4-C5-C6 86°; O4-C5-C6-C7 -4°; C6-C7-C8-O9 -5°; C7-C8-C10-C11 31° | 0.000 |
| 2 | C1-C2-O4-C5 180°; C2-O4-C5-C6 -178°; O4-C5-C6-C7 1°; C6-C7-C8-O9 1°; C7-C8-C10-C11 41° | 0.005 |
| 3 | C1-C2-O4-C5 178°; C2-O4-C5-C6 -77°; O4-C5-C6-C7 -122°; C6-C7-C8-O9 172°; C7-C8-C10-C11 -60° | 0.019 |
| 4 | C1-C2-O4-C5 179°; C2-O4-C5-C6 180°; O4-C5-C6-C7 -1°; C6-C7-C8-O9 -176°; C7-C8-C10-C11 59° | 0.023 |
| 5 | C1-C2-O4-C5 178°; C2-O4-C5-C6 -81°; O4-C5-C6-C7 123°; C6-C7-C8-O9 -2°; C7-C8-C10-C11 47° | 0.043 |

CC(=O)OC/C=C\C(=O)CC#N:

| conformer | shape | energy above the lowest (eV) |
| --- | --- | --- |
| 1 | C1-C2-O4-C5 178°; C2-O4-C5-C6 -78°; O4-C5-C6-C7 114°; C6-C7-C8-O9 48°; C7-C8-C10-C11 -38° | 0.000 |
| 2 | C1-C2-O4-C5 180°; C2-O4-C5-C6 -78°; O4-C5-C6-C7 114°; C6-C7-C8-O9 47°; C7-C8-C10-C11 -40° | 0.001 |
| 3 | C1-C2-O4-C5 178°; C2-O4-C5-C6 74°; O4-C5-C6-C7 179°; C6-C7-C8-O9 -3°; C7-C8-C10-C11 38° | 0.010 |
| 4 | C1-C2-O4-C5 180°; C2-O4-C5-C6 77°; O4-C5-C6-C7 -115°; C6-C7-C8-O9 -48°; C7-C8-C10-C11 172° | 0.059 |

CC(=O)OC/C=C/C(=O)CC(C)(C)C:

| conformer | shape | energy above the lowest (eV) |
| --- | --- | --- |
| 1 | C1-C2-O4-C5 180°; C2-O4-C5-C6 -180°; O4-C5-C6-C7 0°; C6-C7-C8-O9 0°; C7-C8-C10-C11 180° | 0.000 |
| 2 | C1-C2-O4-C5 179°; C2-O4-C5-C6 176°; O4-C5-C6-C7 -1°; C6-C7-C8-O9 -2°; C7-C8-C10-C11 94° | 0.005 |
| 3 | C1-C2-O4-C5 -180°; C2-O4-C5-C6 76°; O4-C5-C6-C7 114°; C6-C7-C8-O9 -178°; C7-C8-C10-C11 98° | 0.007 |
| 4 | C1-C2-O4-C5 -177°; C2-O4-C5-C6 82°; O4-C5-C6-C7 -113°; C6-C7-C8-O9 5°; C7-C8-C10-C11 91° | 0.016 |
| 5 | C1-C2-O4-C5 -179°; C2-O4-C5-C6 179°; O4-C5-C6-C7 2°; C6-C7-C8-O9 -179°; C7-C8-C10-C11 -102° | 0.025 |

CC(=O)OC/C=C/C(=O)CC(F)(F)F:

| conformer | shape | energy above the lowest (eV) |
| --- | --- | --- |
| 1 | C1-C2-O4-C5 -180°; C2-O4-C5-C6 179°; O4-C5-C6-C7 -2°; C6-C7-C8-O9 -4°; C7-C8-C10-C11 -71° | 0.000 |
| 2 | C1-C2-O4-C5 179°; C2-O4-C5-C6 180°; O4-C5-C6-C7 1°; C6-C7-C8-O9 3°; C7-C8-C10-C11 73° | 0.000 |
| 3 | C1-C2-O4-C5 179°; C2-O4-C5-C6 -85°; O4-C5-C6-C7 -4°; C6-C7-C8-O9 178°; C7-C8-C10-C11 89° | 0.017 |
| 4 | C1-C2-O4-C5 -179°; C2-O4-C5-C6 179°; O4-C5-C6-C7 0°; C6-C7-C8-O9 -179°; C7-C8-C10-C11 87° | 0.019 |

CC(=O)OC/C=C\C(=O)CC(F)(F)F:

| conformer | shape | energy above the lowest (eV) |
| --- | --- | --- |
| 1 | C1-C2-O4-C5 178°; C2-O4-C5-C6 76°; O4-C5-C6-C7 171°; C6-C7-C8-O9 4°; C7-C8-C10-C11 73° | 0.000 |
| 2 | C1-C2-O4-C5 -178°; C2-O4-C5-C6 -74°; O4-C5-C6-C7 -178°; C6-C7-C8-O9 1°; C7-C8-C10-C11 -71° | 0.000 |
| 3 | C1-C2-O4-C5 179°; C2-O4-C5-C6 -180°; O4-C5-C6-C7 -179°; C6-C7-C8-O9 -2°; C7-C8-C10-C11 -73° | 0.022 |
| 4 | C1-C2-O4-C5 177°; C2-O4-C5-C6 74°; O4-C5-C6-C7 177°; C6-C7-C8-O9 -1°; C7-C8-C10-C11 178° | 0.022 |
| 5 | C1-C2-O4-C5 -179°; C2-O4-C5-C6 -78°; O4-C5-C6-C7 116°; C6-C7-C8-O9 48°; C7-C8-C10-C11 -169° | 0.045 |